Computed conformers (isolated molecules, atoms numbered as in the SMILES, hydrogens last, ±0.4 kJ/mol):

COc1cccc(Oc2cc3c(cc2C)CCNCCC3)c1:

conformer: shape, energy above the lowest (kJ/mol)
1: C1-O2-C3-C4 -179°; C6-C7-O8-C9 171°; C7-O8-C9-C10 100°, 0.00
2: C1-O2-C3-C4 -180°; C6-C7-O8-C9 167°; C7-O8-C9-C10 105°, 0.08
3: C1-O2-C3-C4 1°; C6-C7-O8-C9 170°; C7-O8-C9-C10 103°, 0.41
4: C1-O2-C3-C4 1°; C6-C7-O8-C9 11°; C7-O8-C9-C10 -105°, 1.48

Cc1c(C(=O)N[C@@H]2CNCCCN2)ncc(/C=N/O)c1O:

1: C2-C3-C4-O5 13°; C3-C4-N6-C7 -176°; C4-N6-C7-C8 -166°; C15-C16-C17-N18 180°; C17-N18-O19-H39 179°; hydrogen bond O21-H···N18 1.80 Å, 0.00
2: C2-C3-C4-O5 8°; C3-C4-N6-C7 -177°; C4-N6-C7-C8 -81°; C15-C16-C17-N18 -180°; C17-N18-O19-H39 -180°; hydrogen bond O21-H···N18 1.80 Å, 5.06
3: C2-C3-C4-O5 13°; C3-C4-N6-C7 -171°; C4-N6-C7-C8 -66°; C15-C16-C17-N18 -180°; C17-N18-O19-H39 180°; hydrogen bond O21-H···N18 1.80 Å, 15.03
4: C2-C3-C4-O5 13°; C3-C4-N6-C7 -170°; C4-N6-C7-C8 -73°; C15-C16-C17-N18 -180°; C17-N18-O19-H39 -180°; hydrogen bond O21-H···N18 1.80 Å, 18.38